**Computed geometry (gas phase, Å, at the energy minimum)**

28
C10H15NO2
H -3.91 0.99 -0.67
H 0.70 1.76 -2.20
C 2.61 -2.03 -0.76
H 0.44 -0.93 0.19
C -3.63 -0.98 -0.10
H -0.70 -0.02 2.20
H -1.28 0.16 -2.78
H 3.41 -0.18 -0.17
C 0.51 0.82 -1.68
H 1.69 -0.82 2.32
H -3.50 -0.10 -1.98
C -1.82 0.51 -0.79
C 2.53 -0.81 -0.23
H -1.51 0.82 0.20
H 0.24 0.69 3.51
O -0.16 1.98 2.01
C -0.95 0.47 -1.79
O 0.95 1.01 -0.35
H 2.22 0.82 1.94
C 1.27 -0.22 0.33
H 3.54 -2.42 -1.13
C -3.27 0.15 -0.95
N -3.88 -1.88 0.59
H 1.11 0.05 -2.17
C 1.41 0.10 1.80
H 0.12 2.04 1.09
C 0.14 0.66 2.43
H 1.73 -2.66 -0.83

Structure: C=C[C@@H](CCO)OC/C=C/CC#N

28
C10H15NO2
C -1.66 -1.35 1.32
H -1.63 -1.29 -0.81
H 0.81 0.23 -1.27
H -1.30 0.05 -4.29
C 0.33 -2.54 2.33
H -1.86 1.37 -2.31
N 2.09 -0.67 1.83
H -2.68 -1.00 1.44
H 0.85 1.94 1.24
O -0.79 0.40 0.03
C 0.37 2.28 -0.83
O 2.53 1.67 0.06
H 1.56 3.40 0.55
C -1.09 -2.02 2.32
H 2.60 0.92 0.66
H 0.86 2.68 -1.72
C 1.32 -1.50 2.06
C -1.00 -0.99 0.03
H -0.52 2.89 -0.63
C -0.65 0.07 -3.43
H 0.56 -2.98 3.30
H 0.47 -3.33 1.59
C -0.95 0.78 -2.34
C -0.08 0.86 -1.13
H 0.26 -0.52 -3.47
C 1.32 2.36 0.35
H -1.67 -2.21 3.22
H -0.04 -1.51 -0.09

Structure: C=C[C@@H](CCO)OC/C=C\CC#N

21
C8H8N2O3
O 3.17 -2.52 2.02
H 0.80 -1.08 -1.84
C 0.61 -0.07 1.89
H -0.91 1.30 1.29
C -1.01 0.86 -1.40
H 0.33 0.93 -2.76
C -0.22 0.54 0.96
C 1.51 -1.03 1.45
O -3.14 1.76 -2.08
N 2.39 -1.67 2.43
H 0.58 0.20 2.94
N -0.65 1.16 -2.58
H -2.92 0.26 -0.70
H 2.30 -2.17 -0.17
O 2.30 -1.32 3.60
C -2.43 1.18 -1.02
C -0.14 0.19 -0.39
H -2.50 1.83 -2.81
H -2.43 1.86 -0.16
C 0.76 -0.79 -0.80
C 1.60 -1.41 0.12

Structure: N=C(CO)c1ccc([N+](=O)[O-])cc1

33
C12H13F3N2OS2
H 0.14 2.45 0.15
H -3.19 0.58 -0.84
H -2.19 0.03 -3.61
C 1.52 -0.63 0.13
N 5.13 -1.41 1.36
F -1.84 -0.11 1.15
H -0.25 0.80 -1.56
C -2.40 0.76 -1.58
S 4.28 -0.66 0.19
N 0.39 -0.28 0.85
C 0.45 0.38 2.12
C -1.85 3.06 0.20
C -1.07 0.90 -0.84
C 4.30 -1.95 2.24
H -3.36 -0.85 -2.65
C -0.91 -0.27 0.14
S -1.25 -1.89 -0.59
F 0.53 -0.50 3.15
H -0.32 -1.10 -2.63
O 1.51 -0.65 -1.09
H -2.64 1.70 -2.07
F 1.56 1.15 2.20
C 2.92 -1.75 2.00
C -0.88 2.20 -0.12
H 2.13 -2.13 2.62
C -1.32 -1.43 -2.33
C -2.38 -0.38 -2.62
H -2.89 2.87 -0.05
H -0.42 1.00 2.27
H 4.71 -2.51 3.07
H -1.53 -2.36 -2.86
C 2.75 -1.01 0.86
H -1.63 3.98 0.71

Structure: C=C[C@@H]1CCCS[C@@]1(F)N(C(=O)c1ccns1)C(F)F

40
C15H16BClFN3O2S
H 0.71 0.17 3.28
C -3.06 -2.62 0.28
N 4.19 -0.18 -1.23
C -3.14 -2.11 -1.00
C -2.29 -1.94 1.23
H -3.58 -3.53 0.52
H -0.57 -1.02 3.51
O 1.70 2.94 0.66
C -2.49 -0.94 -1.40
H -2.58 -0.60 -2.42
H 0.28 0.26 -2.24
F -3.87 -2.77 -1.92
C -0.96 1.00 -0.59
H -1.38 3.14 -0.51
B 0.59 2.33 1.13
H -2.21 -2.33 2.23
C -1.63 -0.78 0.86
H -1.04 1.32 -2.72
H 0.40 2.00 -1.96
N 1.09 -0.05 0.18
H -2.70 2.14 -1.15
H 0.71 -1.33 2.32
Cl 6.42 -1.17 -2.28
C 4.22 -2.50 -1.40
H 0.23 3.79 2.33
H -2.38 2.17 0.59
C -0.28 1.15 -1.95
O -0.15 2.95 2.09
C 0.07 -0.55 2.76
H -1.40 0.87 2.19
C 0.06 0.90 0.63
C 3.03 -0.52 -0.74
C -1.91 2.19 -0.39
S 2.68 -2.22 -0.70
H 4.58 -3.49 -1.62
C -1.73 -0.29 -0.44
H 2.19 2.35 0.07
N 2.13 0.45 -0.29
C -0.77 0.13 1.70
C 4.86 -1.31 -1.60

Structure: C[C@@H]1c2ccc(F)cc2C(C)(C)[C@@]1(/N=N/c1nc(Cl)cs1)B(O)O